Conformers, calculated (gas phase, atoms numbered as in the SMILES, hydrogens last, ±0.004 eV)

C=C[C@@]1(C=O)C[C@@H](C(C)=O)OC[C@@H]2OC[C@@H](F)[C@@H]21

conformer: shape | energy above the lowest (eV)
- 1: C1-C2-C3-C4 -26°; C2-C3-C4-O5 110°; C6-C7-C8-C9 161° | 0.000
- 2: C1-C2-C3-C4 132°; C2-C3-C4-O5 68°; C6-C7-C8-C9 165° | 0.025
- 3: C1-C2-C3-C4 137°; C2-C3-C4-O5 96°; C6-C7-C8-C9 155° | 0.041
- 4: C1-C2-C3-C4 104°; C2-C3-C4-O5 110°; C6-C7-C8-C9 143° | 0.073

C=C[C@@]1(C=O)C[C@@H](C(C)=O)OC[C@@H]2OC[C@@H](F)[C@H]21

- 1: C1-C2-C3-C4 -106°; C2-C3-C4-O5 -116°; C6-C7-C8-C9 144° | 0.000
- 2: C1-C2-C3-C4 18°; C2-C3-C4-O5 -120°; C6-C7-C8-C9 143° | 0.006
- 3: C1-C2-C3-C4 27°; C2-C3-C4-O5 -140°; C6-C7-C8-C9 106° | 0.094

N#Cc1ccc(/N=C/C=C/Cl)cc1

- 1: C5-C6-N7-C8 46°; N7-C8-C9-C10 -179° | 0.000
- 2: C5-C6-N7-C8 -45°; N7-C8-C9-C10 -4° | 0.090

N#Cc1ccc(/N=C/C=C\Cl)cc1

- 1: C5-C6-N7-C8 94°; N7-C8-C9-C10 179° | 0.000
- 2: C5-C6-N7-C8 138°; N7-C8-C9-C10 -1° | 0.138

N#Cc1ccc(/N=C\C=C/Cl)cc1

- 1: C5-C6-N7-C8 -72°; N7-C8-C9-C10 178° | 0.000
- 2: C5-C6-N7-C8 118°; N7-C8-C9-C10 176° | 0.000
- 3: C5-C6-N7-C8 -102°; N7-C8-C9-C10 -180° | 0.002
- 4: C5-C6-N7-C8 131°; N7-C8-C9-C10 -56° | 0.180

COCC[C@@](N)(O)CC(C)=O

- 1: C1-O2-C3-C4 -178°; O2-C3-C4-C5 57°; C3-C4-C5-N6 173°; C4-C5-N6-H19 170°; C4-C5-O7-H21 41°; hydrogen bond O7-H···O2 1.90 Å | 0.000
- 2: C1-O2-C3-C4 -177°; O2-C3-C4-C5 70°; C3-C4-C5-N6 -71°; C4-C5-N6-H19 48°; C4-C5-O7-H21 70°; hydrogen bond N6-H···O2 2.10 Å; hydrogen bond O7-H···O11 1.96 Å | 0.006
- 3: C1-O2-C3-C4 -179°; O2-C3-C4-C5 -77°; C3-C4-C5-N6 -180°; C4-C5-N6-H19 46°; C4-C5-O7-H21 -161°; hydrogen bond N6-H···O11 2.17 Å | 0.032
- 4: C1-O2-C3-C4 -80°; O2-C3-C4-C5 -57°; C3-C4-C5-N6 -55°; C4-C5-N6-H19 -167°; C4-C5-O7-H21 -52°; hydrogen bond N6-H···O11 2.18 Å; hydrogen bond O7-H···O2 1.99 Å | 0.054
- 5: C1-O2-C3-C4 81°; O2-C3-C4-C5 79°; C3-C4-C5-N6 62°; C4-C5-N6-H19 177°; C4-C5-O7-H21 -180°; hydrogen bond O7-H···O11 2.08 Å | 0.059